Molecules relaxed and distorted, calculated positions (Å). Atoms in the order of the SMILES, hydrogens last

COCC(=O)/C=C(\O)CC#N

0.316 eV higher:
atom  x (Å)   y (Å)   z (Å)
C1    -3.119  0.675   -1.353
O2    -1.793  0.440   -0.791
C3    -1.833  -0.679  0.084
C4    -0.464  -0.923  0.659
O5    -0.330  -1.852  1.445
C6    0.638   -0.088  0.265
C7    1.870   -0.358  0.785
O8    2.110   -1.269  1.681
C9    3.115   0.451   0.460
C10   2.928   1.522   -0.526
N11   2.722   2.437   -1.294
H12   -3.399  -0.200  -1.958
H13   -3.875  0.846   -0.624
H14   -3.025  1.528   -2.024
H15   -2.118  -1.584  -0.466
H16   -2.534  -0.531  0.907
H17   0.476   0.704   -0.460
H18   1.248   -1.745  1.794
H19   3.535   0.863   1.378
H20   3.835   -0.215  0.060

Relaxed:
atom  x (Å)   y (Å)   z (Å)
C1    -3.091  0.651   -1.371
O2    -1.823  0.431   -0.791
C3    -1.834  -0.676  0.065
C4    -0.466  -0.915  0.656
O5    -0.345  -1.841  1.467
C6    0.641   -0.079  0.256
C7    1.870   -0.319  0.777
O8    2.125   -1.283  1.649
C9    3.111   0.458   0.446
C10   2.892   1.541   -0.506
N11   2.716   2.398   -1.260
H12   -3.403  -0.212  -1.966
H13   -3.846  0.845   -0.604
H14   -3.001  1.520   -2.016
H15   -2.127  -1.591  -0.466
H16   -2.537  -0.539  0.895
H17   0.484   0.718   -0.450
H18   1.256   -1.739  1.805
H19   3.524   0.865   1.370
H20   3.855   -0.232  0.044

NCCC(O)(O)Br

0.350 eV higher:
atom  x (Å)   y (Å)   z (Å)
N1    0.791   1.251   -1.045
C2    0.975   -0.201  -0.882
C3    -0.282  -0.839  -0.312
C4    -0.746  -0.152  1.016
O5    -1.825  -0.931  1.458
O6    -0.949  1.077   1.014
Br7   0.795   -0.642  2.373
H8    0.244   1.449   -1.874
H9    1.682   1.711   -1.161
H10   1.797   -0.352  -0.187
H11   1.231   -0.699  -1.819
H12   -1.125  -0.692  -0.992
H13   -0.134  -1.909  -0.186
H14   -2.188  -0.435  2.199
H15   -0.288  1.469   0.398

Relaxed:
atom  x (Å)   y (Å)   z (Å)
N1    0.791   1.251   -1.045
C2    0.975   -0.201  -0.882
C3    -0.282  -0.839  -0.312
C4    -0.728  -0.259  1.015
O5    -1.825  -0.931  1.458
O6    -0.949  1.077   1.014
Br7   0.795   -0.642  2.373
H8    0.244   1.449   -1.874
H9    1.682   1.711   -1.161
H10   1.797   -0.352  -0.187
H11   1.231   -0.699  -1.819
H12   -1.125  -0.692  -0.992
H13   -0.134  -1.909  -0.186
H14   -2.188  -0.435  2.199
H15   -0.288  1.469   0.398

C#C[C@@H](C=C)OC/C=C\C(F)(F)F

Relaxed:
atom  x (Å)   y (Å)   z (Å)
C1    2.078   1.999   1.979
C2    1.102   1.292   1.998
C3    -0.079  0.417   2.011
C4    -1.336  1.106   1.547
C5    -1.436  2.386   1.200
O6    0.147   -0.783  1.282
C7    0.415   -0.573  -0.096
C8    0.608   -1.928  -0.693
C9    0.312   -2.297  -1.937
C10   -0.300  -1.385  -2.950
F11   -0.174  -1.891  -4.181
F12   0.264   -0.168  -2.962
F13   -1.611  -1.194  -2.737
H14   2.941   2.617   1.971
H15   -0.232  0.071   3.034
H16   -2.202  0.455   1.514
H17   -2.383  2.802   0.891
H18   -0.577  3.043   1.225
H19   1.326   0.023   -0.215
H20   -0.404  -0.030  -0.570
H21   1.044   -2.660  -0.024
H22   0.495   -3.302  -2.287

10.089 eV higher:
atom  x (Å)   y (Å)   z (Å)
C1    2.041   1.854   1.923
C2    1.108   1.435   2.084
C3    -0.044  0.466   2.096
C4    -1.370  1.101   1.539
C5    -1.500  2.404   1.181
O6    0.198   -0.753  1.260
C7    0.286   -0.497  -0.118
C8    0.578   -1.939  -0.654
C9    0.199   -2.279  -2.032
C10   -0.426  -1.432  -2.831
F11   -0.226  -1.950  -4.279
F12   0.281   -0.113  -3.193
F13   -1.547  -1.177  -2.841
H14   2.889   2.629   1.981
H15   -0.340  0.097   3.073
H16   -2.093  0.520   1.607
H17   -2.544  2.899   0.917
H18   -0.486  3.025   1.187
H19   1.263   -0.002  -0.222
H20   -0.339  -0.088  -0.373
H21   0.948   -2.700  -0.073
H22   0.583   -3.341  -2.363

FC(F)(F)/C=N\CC1CCC1

1.720 eV higher:
atom  x (Å)   y (Å)   z (Å)
F1    -2.171  1.503   3.269
C2    -1.686  0.720   2.302
F3    -0.427  0.765   2.592
F4    -2.117  -0.442  2.634
C5    -2.154  1.230   0.976
N6    -1.801  0.653   -0.177
C7    -0.972  -0.519  -0.156
C8    0.259   -0.282  -1.122
C9    1.254   -1.417  -1.320
C10   2.318   -0.290  -1.258
C11   1.325   0.640   -0.571
H12   -2.646  2.163   1.000
H13   -1.649  -1.334  -0.662
H14   -0.703  -0.900  0.648
H15   -0.091  0.120   -2.047
H16   1.140   -2.091  -2.172
H17   1.323   -2.067  -0.369
H18   3.245   -0.644  -0.755
H19   2.676   0.001   -2.322
H20   1.378   1.698   -0.853
H21   1.445   0.583   0.477

Relaxed:
atom  x (Å)   y (Å)   z (Å)
F1    -2.210  1.561   3.259
C2    -1.688  0.743   2.343
F3    -0.365  0.721   2.534
F4    -2.149  -0.486  2.593
C5    -2.065  1.230   0.953
N6    -1.781  0.685   -0.151
C7    -0.982  -0.529  -0.227
C8    0.215   -0.277  -1.116
C9    1.239   -1.419  -1.291
C10   2.356   -0.352  -1.278
C11   1.365   0.606   -0.581
H12   -2.650  2.145   0.959
H13   -1.620  -1.288  -0.686
H14   -0.650  -0.909  0.741
H15   -0.122  0.092   -2.086
H16   1.143   -2.059  -2.165
H17   1.281   -2.040  -0.395
H18   3.281   -0.591  -0.762
H19   2.587   -0.014  -2.287
H20   1.377   1.657   -0.863
H21   1.437   0.526   0.504

COCCC(=O)C(=O)C[S@@](C)=O

Relaxed:
atom  x (Å)   y (Å)   z (Å)
C1    1.137   -1.818  1.309
O2    0.414   -0.606  1.229
C3    1.052   0.429   1.953
C4    0.293   1.713   1.666
C5    0.280   1.891   0.171
O6    1.196   2.378   -0.453
C7    -0.952  1.377   -0.582
O8    -2.027  1.333   -0.026
C9    -0.736  0.957   -2.003
S10   0.026   -0.706  -2.130
C11   -1.355  -1.605  -1.417
O12   0.031   -1.013  -3.576
H13   1.232   -2.145  2.347
H14   0.581   -2.565  0.749
H15   2.133   -1.707  0.873
H16   2.090   0.532   1.619
H17   1.051   0.204   3.024
H18   0.812   2.556   2.119
H19   -0.724  1.644   2.045
H20   -1.679  0.908   -2.544
H21   -0.021  1.610   -2.499
H22   -2.244  -1.404  -2.013
H23   -1.494  -1.306  -0.381
H24   -1.095  -2.658  -1.480

0.538 eV higher:
atom  x (Å)   y (Å)   z (Å)
C1    1.137   -1.818  1.309
O2    0.414   -0.606  1.229
C3    1.052   0.429   1.953
C4    0.293   1.713   1.666
C5    0.280   1.891   0.171
O6    1.196   2.378   -0.453
C7    -0.845  1.382   -0.638
O8    -2.027  1.333   -0.026
C9    -0.736  0.957   -2.003
S10   0.026   -0.706  -2.130
C11   -1.355  -1.605  -1.417
O12   0.031   -1.013  -3.576
H13   1.232   -2.145  2.347
H14   0.581   -2.565  0.749
H15   2.133   -1.707  0.873
H16   2.090   0.532   1.619
H17   1.051   0.204   3.024
H18   0.812   2.556   2.119
H19   -0.724  1.644   2.045
H20   -1.679  0.908   -2.544
H21   -0.021  1.610   -2.499
H22   -2.244  -1.404  -2.013
H23   -1.494  -1.306  -0.381
H24   -1.095  -2.658  -1.480

C=C/C=C\CCO

6.232 eV higher:
atom  x (Å)   y (Å)   z (Å)
C1    1.230   0.867   2.536
C2    0.485   0.297   1.508
C3    1.354   0.143   0.375
C4    0.802   -0.835  -0.799
C5    -0.572  -1.091  -0.904
C6    -1.470  -0.271  -1.635
O7    -1.723  1.034   -1.008
H8    0.511   1.288   3.475
H9    2.088   1.298   2.317
H10   -0.365  -0.229  1.785
H11   2.311   0.458   0.353
H12   1.429   -0.566  -1.750
H13   -0.341  -2.150  -1.553
H14   -1.014  -1.313  0.015
H15   -2.556  -0.874  -1.815
H16   -0.953  -0.121  -2.585
H17   -1.174  1.432   -0.647

Relaxed:
atom  x (Å)   y (Å)   z (Å)
C1    1.031   1.009   2.639
C2    0.524   0.347   1.592
C3    1.257   0.169   0.348
C4    0.831   -0.503  -0.735
C5    -0.499  -1.171  -0.902
C6    -1.453  -0.293  -1.707
O7    -1.759  0.913   -1.034
H8    0.469   1.129   3.554
H9    2.021   1.443   2.600
H10   -0.473  -0.066  1.660
H11   2.242   0.623   0.314
H12   1.489   -0.537  -1.597
H13   -0.367  -2.117  -1.432
H14   -0.958  -1.393  0.059
H15   -2.402  -0.806  -1.850
H16   -1.028  -0.090  -2.695
H17   -0.925  1.342   -0.817

C=C/C=C\[C@@H]1C[C@@H]1C

Relaxed:
atom  x (Å)   y (Å)   z (Å)
C1    2.158   -1.891  1.722
C2    1.201   -1.061  1.287
C3    -0.094  -1.516  0.809
C4    -1.073  -0.701  0.385
C5    -0.981  0.783   0.381
C6    -1.777  1.583   -0.612
C7    -0.286  1.510   -0.752
C8    0.329   0.736   -1.885
H9    2.002   -2.961  1.741
H10   3.112   -1.520  2.066
H11   1.385   0.006   1.277
H12   -0.258  -2.587  0.796
H13   -1.996  -1.145  0.032
H14   -0.858  1.235   1.357
H15   -2.360  1.020   -1.329
H16   -2.228  2.508   -0.285
H17   0.257   2.399   -0.457
H18   1.317   0.360   -1.616
H19   -0.285  -0.121  -2.151
H20   0.433   1.365   -2.769

0.329 eV higher:
atom  x (Å)   y (Å)   z (Å)
C1    2.147   -1.892  1.717
C2    1.187   -1.074  1.299
C3    -0.089  -1.505  0.786
C4    -1.046  -0.683  0.393
C5    -0.977  0.740   0.378
C6    -1.787  1.585   -0.651
C7    -0.290  1.522   -0.778
C8    0.323   0.749   -1.893
H9    1.975   -2.959  1.745
H10   3.119   -1.505  2.072
H11   1.427   0.026   1.247
H12   -0.246  -2.562  0.805
H13   -1.987  -1.175  0.031
H14   -0.819  1.279   1.330
H15   -2.416  1.037   -1.289
H16   -2.229  2.507   -0.304
H17   0.269   2.437   -0.446
H18   1.337   0.358   -1.631
H19   -0.272  -0.146  -2.111
H20   0.458   1.369   -2.782

O=C[C@@H]1CC[C@H](Br)C1

0.286 eV higher:
atom  x (Å)   y (Å)   z (Å)
O1    1.914   0.118   2.619
C2    1.341   0.534   1.582
C3    0.355   -0.411  0.868
C4    0.875   -0.689  -0.563
C5    -0.363  -0.595  -1.453
C6    -1.170  0.524   -0.819
Br7   -0.406  2.260   -1.323
C8    -1.014  0.292   0.680
H9    1.481   1.462   1.186
H10   0.239   -1.336  1.430
H11   1.589   0.082   -0.857
H12   1.379   -1.650  -0.630
H13   -0.138  -0.421  -2.502
H14   -0.953  -1.513  -1.374
H15   -2.201  0.583   -1.150
H16   -1.811  -0.375  1.011
H17   -1.106  1.213   1.253

Relaxed:
atom  x (Å)   y (Å)   z (Å)
O1    1.914   0.118   2.619
C2    1.325   0.456   1.622
C3    0.355   -0.411  0.868
C4    0.875   -0.689  -0.563
C5    -0.363  -0.595  -1.453
C6    -1.170  0.524   -0.819
Br7   -0.406  2.260   -1.323
C8    -1.014  0.292   0.680
H9    1.481   1.462   1.186
H10   0.239   -1.336  1.430
H11   1.589   0.082   -0.857
H12   1.379   -1.650  -0.630
H13   -0.138  -0.421  -2.502
H14   -0.953  -1.513  -1.374
H15   -2.201  0.583   -1.150
H16   -1.811  -0.375  1.011
H17   -1.106  1.213   1.253